**Heats of reaction (computed, gas phase, 298.15 K, machine-learned potential, ±0.03 eV)**

| reaction | heat of reaction (eV) | Gibbs energy of reaction (eV) |
| --- | --- | --- |
| C#Cc1cc(Cl)c(C(F)(F)F)nn1 + Cl (hydrogen chloride) → C#Cc1ccc(C(F)(F)F)nn1 + ClCl (chlorine) | 1.070 | 1.041 |
| C#Cc1nnc(C(F)(F)F)cc1Cl + Cl (hydrogen chloride) → C#Cc1ccc(C(F)(F)F)nn1 + ClCl (chlorine) | 1.161 | 1.133 |